Calculated conformers (gas phase, atoms numbered as in the SMILES, hydrogens last, ±0.4 kJ/mol):

OB(O)c1cnsc1B(O)O:

conformer	shape	relative energy (kJ/mol)
1	H12-O1-B2-O3 0°; O1-B2-O3-H13 0°; O1-B2-C4-C5 0°; S7-C8-B9-O10 -180°; C8-B9-O10-H15 0°; hydrogen bond O10-H···O3 1.79 Å	0.00
2	H12-O1-B2-O3 0°; O1-B2-O3-H13 -180°; O1-B2-C4-C5 0°; S7-C8-B9-O10 0°; C8-B9-O10-H15 -180°; hydrogen bond O3-H···O11 1.81 Å	3.78
3	H12-O1-B2-O3 -176°; O1-B2-O3-H13 3°; O1-B2-C4-C5 20°; S7-C8-B9-O10 -15°; C8-B9-O10-H15 -5°; hydrogen bond O11-H···O3 1.80 Å	6.52
4	H12-O1-B2-O3 -164°; O1-B2-O3-H13 -173°; O1-B2-C4-C5 -137°; S7-C8-B9-O10 -179°; C8-B9-O10-H15 -1°; hydrogen bond O10-H···O1 2.07 Å	15.66

OB(O)c1coc(CCc2cc[nH]c2)c1:

conformer	shape	relative energy (kJ/mol)
1	H16-O1-B2-O3 0°; O1-B2-O3-H17 179°; O1-B2-C4-C5 -1°; O6-C7-C8-C9 -64°; C7-C8-C9-C10 -60°	0.00
2	H16-O1-B2-O3 -180°; O1-B2-O3-H17 0°; O1-B2-C4-C5 -178°; O6-C7-C8-C9 60°; C7-C8-C9-C10 60°	1.00
3	H16-O1-B2-O3 -176°; O1-B2-O3-H17 -174°; O1-B2-C4-C5 -156°; O6-C7-C8-C9 67°; C7-C8-C9-C10 60°	10.52
4	H16-O1-B2-O3 0°; O1-B2-O3-H17 0°; O1-B2-C4-C5 179°; O6-C7-C8-C9 -64°; C7-C8-C9-C10 -178°	13.40
5	H16-O1-B2-O3 0°; O1-B2-O3-H17 -1°; O1-B2-C4-C5 178°; O6-C7-C8-C9 92°; C7-C8-C9-C10 -59°	15.88

OB(O)c1csc(C(F)F)c1:

conformer	shape	relative energy (kJ/mol)
1	H12-O1-B2-O3 -178°; O1-B2-O3-H13 1°; O1-B2-C4-C5 4°; S6-C7-C8-F9 -167°	0.00
2	H12-O1-B2-O3 0°; O1-B2-O3-H13 0°; O1-B2-C4-C5 1°; S6-C7-C8-F9 -157°	6.43

OB(O)c1n[nH]cc1/C=N/c1cc(Oc2cccnc2)ccn1:

conformer	shape	relative energy (kJ/mol)
1	H24-O1-B2-O3 180°; O1-B2-O3-H25 180°; O1-B2-C4-N5 0°; C7-C8-C9-N10 -180°; C9-N10-C11-C12 -171°; hydrogen bond O3-H···N10 1.80 Å	0.00
2	H24-O1-B2-O3 -180°; O1-B2-O3-H25 0°; O1-B2-C4-N5 0°; C7-C8-C9-N10 1°; C9-N10-C11-C12 -179°	19.81
3	H24-O1-B2-O3 0°; O1-B2-O3-H25 180°; O1-B2-C4-N5 -180°; C7-C8-C9-N10 3°; C9-N10-C11-C12 -157°	19.83
4	H24-O1-B2-O3 -180°; O1-B2-O3-H25 0°; O1-B2-C4-N5 0°; C7-C8-C9-N10 0°; C9-N10-C11-C12 -176°	20.79
5	H24-O1-B2-O3 -179°; O1-B2-O3-H25 177°; O1-B2-C4-N5 -8°; C7-C8-C9-N10 -8°; C9-N10-C11-C12 -169°; hydrogen bond O1-H···N5 2.29 Å	33.67